**Bond strengths (calculated, gas phase, 298.15 K, from a machine-learned potential, ±0.5 kcal/mol)**

**C1CC2CCC2S1**

bond	radicals formed	bond dissociation enthalpy (kcal/mol)
C-H	C1C[C]2CCC2S1 + hydrogen atom ([H])	100.9
C-H	[CH]1CC2SCCC12 + hydrogen atom ([H])	99.2
C-H	[CH]1CSC2CCC12 + hydrogen atom ([H])	98.4
C-H	[CH]1CC2CCSC12 + hydrogen atom ([H])	98.3
C-H	C1CC2CC[C]2S1 + hydrogen atom ([H])	97.0
C-H	[CH]1CC2CCC2S1 + hydrogen atom ([H])	91.8

**C1CC2CCNC2C1**

bond	radicals formed	bond dissociation enthalpy (kcal/mol)
C-H	[CH]1CNC2CCCC12 + hydrogen atom ([H])	99.8
C-H	[CH]1CC2CCNC2C1 + hydrogen atom ([H])	99.7
C-H	[CH]1CCC2CCNC12 + hydrogen atom ([H])	99.6
C-H	C1C[C]2CCNC2C1 + hydrogen atom ([H])	98.9
C-H	[CH]1CCC2NCCC12 + hydrogen atom ([H])	98.2
N-H	C1CC2CC[N]C2C1 + hydrogen atom ([H])	93.6
C-H	C1C[C]2NCCC2C1 + hydrogen atom ([H])	93.2
C-H	[CH]1CC2CCCC2N1 + hydrogen atom ([H])	91.6

**C1CC2CCOC2C1**

bond	radicals formed	bond dissociation enthalpy (kcal/mol)
C-H	C1C[C]2CCOC2C1 + hydrogen atom ([H])	100.4
C-H	[CH]1CCC2CCOC12 + hydrogen atom ([H])	99.6
C-H	[CH]1CC2CCOC2C1 + hydrogen atom ([H])	99.6
C-H	[CH]1COC2CCCC12 + hydrogen atom ([H])	99.0
C-H	[CH]1CCC2OCCC12 + hydrogen atom ([H])	98.0
C-H	C1C[C]2OCCC2C1 + hydrogen atom ([H])	96.2
C-H	[CH]1CC2CCCC2O1 + hydrogen atom ([H])	94.3

**C1CC2CCOC2CN1**

bond	radicals formed	bond dissociation enthalpy (kcal/mol)
C-H	[CH]1COC2CNCCC12 + hydrogen atom ([H])	98.9
C-H	[CH]1CNCC2OCCC12 + hydrogen atom ([H])	98.8
C-H	C1C[C]2CCOC2CN1 + hydrogen atom ([H])	97.4
N-H	C1CC2CCOC2C[N]1 + hydrogen atom ([H])	96.7
C-H	C1CC2CCO[C]2CN1 + hydrogen atom ([H])	94.2
C-H	[CH]1NCCC2CCOC12 + hydrogen atom ([H])	93.7
C-H	[CH]1CC2CCOC2CN1 + hydrogen atom ([H])	93.6
C-H	[CH]1CC2CCNCC2O1 + hydrogen atom ([H])	93.5

**C1CC2CCOC2CO1**

bond	radicals formed	bond dissociation enthalpy (kcal/mol)
C-H	[CH]1COCC2OCCC12 + hydrogen atom ([H])	99.7
C-H	[CH]1COC2COCCC12 + hydrogen atom ([H])	98.7
C-H	[CH]1CC2CCOC2CO1 + hydrogen atom ([H])	97.2
C-H	C1C[C]2CCOC2CO1 + hydrogen atom ([H])	96.9
C-H	[CH]1OCCC2CCOC12 + hydrogen atom ([H])	95.5
C-H	[CH]1CC2CCOCC2O1 + hydrogen atom ([H])	93.4
C-H	C1CC2CCO[C]2CO1 + hydrogen atom ([H])	93.4

**C1CC2CCOC2N1**

bond	radicals formed	bond dissociation enthalpy (kcal/mol)
C-H	C1C[C]2CCOC2N1 + hydrogen atom ([H])	99.0
C-H	[CH]1CNC2OCCC12 + hydrogen atom ([H])	97.0
C-H	[CH]1COC2NCCC12 + hydrogen atom ([H])	96.5
N-H	C1CC2CCOC2[N]1 + hydrogen atom ([H])	96.0
C-H	C1CC2CCO[C]2N1 + hydrogen atom ([H])	93.9
C-H	[CH]1CC2CCNC2O1 + hydrogen atom ([H])	92.4
C-H	[CH]1CC2CCOC2N1 + hydrogen atom ([H])	90.1